Proton affinities (calculated, isolated molecules, 298.15 K, machine-learned potential, ±0.5 kcal/mol):

[N-]=[N+]=NC(=O)COc1ccccc1

| ion formed | atom | proton affinity (kcal/mol) |
| --- | --- | --- |
| [N-]=[N+]=NC(=[OH+])COc1ccccc1 | O | 199.1 |
| [N-]=[N+]=NC(=O)C[OH+]c1ccccc1 | O | 194.1 |

[N-]=[N+]=NC(=O)C[SiH3]

| ion formed | atom | proton affinity (kcal/mol) |
| --- | --- | --- |
| [N-]=[N+]=NC(=[OH+])C[SiH3] | O | 196.8 |